## Isomers of C11H13N7O3, computed (gas phase, 298.15 K, from a machine-learned potential, ±0.3 kcal/mol)

isomer,ΔH relative to the lowest isomer listed (kcal/mol)
O=CC[C@@H](CNCc1cnnnc1)/C(=N/O)c1conn1,0.0
O=CC[C@@H](CNCc1cnnnc1)/C(=N\O)c1conn1,3.7